# Effects of one substituent, calculated (isolated molecules)

## Length of the C-C bond

substituent	molecule	length of the C-C bond (Å)
H	CC(=S)CF	1.492
acetamido	CC(=O)NCC(=S)CF	1.495
formyl	O=CCC(=S)CF	1.498
methoxymethyl	COCCC(=S)CF	1.499
trifluoromethoxy	FCC(=S)COC(F)(F)F	1.502
4-chlorophenyl	FCC(=S)Cc1ccc(Cl)cc1	1.504

## Length of the C-O bond

substituent	molecule	length of the C-O bond (Å)
dimethylamino	CN(C)[SiH2]OCc1ccc(Cl)cc1	1.415
H	[SiH3]OCc1ccc(Cl)cc1	1.420
isopropenyl	C=C(C)[SiH2]OCc1ccc(Cl)cc1	1.423
4-chlorophenyl	Clc1ccc(CO[SiH2]c2ccc(Cl)cc2)cc1	1.424
phenyl	Clc1ccc(CO[SiH2]c2ccccc2)cc1	1.424
2-hydroxyethyl	OCC[SiH2]OCc1ccc(Cl)cc1	1.425
trifluoromethoxy	FC(F)(F)O[SiH2]OCc1ccc(Cl)cc1	1.429

## Length of the C=O bond

substituent	molecule	length of the C=O bond (Å)
2-furyl	CC(=O)CCNC(=O)Cc1ccco1	1.219
2-hydroxyethyl	CC(=O)CCNC(=O)CCCO	1.221
H	CC(=O)CCNC(C)=O	1.221
chloro	CC(=O)CCNC(=O)CCl	1.222
cyclobutyl	CC(=O)CCNC(=O)CC1CCC1	1.222
methylthio	CSCC(=O)NCCC(C)=O	1.222